Enthalpies of isomers, computed (gas phase, 298.15 K):

C11H14N2O2 (±0.011 eV)

isomer: ΔH relative to the lowest isomer listed (eV)
- C/N=C(/Cc1ccc(N)cc1)C(=O)OC: 0.000
- C/N=C(\Cc1ccc(N)cc1)C(=O)OC: 0.029

C19H34O2 (±0.013 eV)

- CO[C@H]1C[C@@H]2[C@H](CO)CCC[C@]23[C@H]1CCC[C@H]3C(C)(C)C: 0.000
- CO[C@H]1C[C@H]2[C@H](CO)CCC[C@]23[C@@H]1CCC[C@@H]3C(C)(C)C: 0.962
- CO[C@H]1C[C@H]2[C@H](CO)CCC[C@@]23[C@H](C(C)(C)C)CCC[C@H]13: 1.198
- CO[C@H]1C[C@H]2[C@@H](CO)CCC[C@]23[C@@H]1CCC[C@@H]3C(C)(C)C: 1.266

C13H13ClO3 (±0.012 eV)

- C=C(CO/C=C/CC(=O)O)c1ccc(Cl)cc1: 0.000
- C=C(CO/C=C\CC(=O)O)c1ccc(Cl)cc1: 0.008

C2H3FS (±0.006 eV)

- F/C=C\S: 0.000
- F/C=C/S: 0.118

C4H7BO5 (±0.02 eV)

- CC(=O)OC(=O)CB(O)O: 0.000
- O=C[C@H](CB(O)O)C(=O)O: 0.399

C5H5ClO (±0.014 eV)

- C=C/C=C(\Cl)C=O: 0.000
- O=C=C/C=C/CCl: 0.103
- C#CCC(=O)CCl: 0.721
- C#CC/C(O)=C/Cl: 0.962